Relaxed molecules, calculated positions (pm). Atoms in no particular order

atom x y z
C1 27.4 -2.6 -303.1
H2 -208.5 32.9 180.6
H3 -207.7 -112.9 81.0
C4 118.0 151.6 -134.5
C5 -73.8 -114.4 245.7
H6 -60.9 -62.1 -325.1
C7 -62.4 2.1 -79.3
C8 56.3 -58.2 295.8
H9 -134.8 -70.1 -118.2
O10 -125.0 -213.0 294.2
H11 45.3 48.1 317.2
H12 205.0 94.9 -99.7
H13 131.5 -65.9 217.5
H14 87.5 -112.6 384.4
H15 114.9 -68.5 -303.6
N16 -50.6 27.9 45.1
N17 10.4 64.4 -176.1
H18 39.6 71.3 -382.2
H19 83.7 214.2 -52.9
C20 -143.2 -40.7 132.3
H21 147.6 213.6 -218.9

Bonds of each atom but hydrogen, with their lengths:
C1: H6 108.7, H15 109.5, N17 144.6, H18 108.9
C4: H12 109.5, N17 144.6, H19 108.4, H21 108.8
C5: C8 150.3, O10 121.2, C20 152.0
C7: H9 109.4, N16 127.6, N17 136.2
C8: C5 150.3, H11 109.0, H13 108.8, H14 108.5
O10: C5 121.2
N16: C7 127.6, C20 144.5
N17: C1 144.6, C4 144.6, C7 136.2
C20: H2 109.6, H3 109.6, C5 152.0, N16 144.5

Double bonds: C5=O10, C7=N16

N16=C7 E: C20 and N17 on opposite sides

SMILES: CC(=O)C/N=C/N(C)C

Atoms in the order of the SMILES: C8, C5, O10, C20, N16, C7, N17, C4, C1


atom x y z
H1 -82.6 -13.8 -266.6
H2 29.1 -138.3 -322.2
C3 16.2 354.0 102.5
H4 60.4 402.2 15.5
C5 -76.8 -64.3 90.6
H6 -76.9 -271.6 29.1
C7 -60.5 232.6 59.2
H8 -109.8 3.5 168.1
O9 -178.5 216.5 80.5
H10 -50.2 421.9 155.1
H11 246.8 -67.1 -104.1
H12 89.7 24.4 -284.5
C13 -12.8 -13.9 -17.5
C14 18.4 -53.0 -255.3
H15 -184.1 -185.9 304.5
N16 36.7 -99.9 -118.6
C17 -102.8 -205.1 110.3
H18 -178.0 -357.6 236.1
H19 195.9 -225.3 -166.2
C20 19.5 130.5 -23.6
H21 98.7 324.0 167.1
C22 172.5 -146.9 -94.2
H23 178.9 -189.3 5.9
C24 -158.0 -252.3 223.1
O25 108.0 174.2 -95.2

Bonds of each atom but hydrogen, with their lengths:
C3: H4 108.8, C7 150.0, H10 108.6, H21 109.0
C5: H8 108.1, C13 135.4, C17 144.5
C7: C3 150.0, O9 121.0, C20 153.9
O9: C7 121.0
C13: C5 135.4, N16 141.7, C20 148.1
C14: H1 108.9, H2 108.9, H12 109.2, N16 145.7
N16: C13 141.7, C14 145.7, C22 145.8
C17: C5 144.5, H6 108.1, C24 134.2
C20: C7 153.9, C13 148.1, O25 121.9
C22: H11 109.5, N16 145.8, H19 109.0, H23 108.9
C24: H15 108.2, C17 134.2, H18 108.0
O25: C20 121.9

Double bonds: C5=C13, C7=O9, C17=C24, C20=O25

C5=C13 Z: C17 and N16 on the same side

SMILES: C=C/C=C(/C(=O)C(C)=O)N(C)C

Atoms in the order of the SMILES: C24, C17, C5, C13, C20, O25, C7, C3, O9, N16, C22, C14


atom x y z
O1 10.9 52.3 358.9
C2 49.3 63.6 107.9
H3 134.4 93.7 -82.6
H4 -35.6 135.9 -74.1
C5 37.8 61.5 -42.7
C6 1.6 -75.0 -99.6
H7 73.8 -148.9 -64.0
H8 -95.7 -105.5 -61.4
H9 97.5 -46.5 -291.8
H10 -26.6 -171.7 -291.8
C11 -0.2 -74.0 -251.7
H12 118.5 -12.3 144.3
H13 -72.8 -1.8 -289.1
H14 80.3 160.9 145.5
O15 -200.0 3.7 337.4
O16 -83.0 34.1 157.6
N17 -90.2 29.9 297.0

Bonds of each atom but hydrogen, with their lengths:
O1: N17 120.6
C2: C5 151.1, H12 109.0, H14 108.8, O16 144.4
C5: C2 151.1, H3 109.4, H4 109.1, C6 152.3
C6: C5 152.3, H7 109.3, H8 108.9, C11 152.1
C11: C6 152.1, H9 109.1, H10 108.9, H13 109.0
O15: N17 119.9
O16: C2 144.4, N17 139.6
N17: O1 120.6, O15 119.9, O16 139.6

Double bond: O1=N17

SMILES: CCCCO[N+](=O)[O-]

Atoms in the order of the SMILES: C11, C6, C5, C2, O16, N17, O1, O15